Bond dissociation enthalpy by substituent (calculated, isolated molecules, 298.15 K, machine-learned potential, ±2 kJ/mol)

substituent	molecule	product	bond dissociation enthalpy (kJ/mol)
acetamido	CC(=O)NCC(=O)c1cccc(C(F)(F)F)c1	CC(=O)NCC(=O)c1[c]c(C(F)(F)F)ccc1 + [H]	476.0
fluoro	O=C(CF)c1cccc(C(F)(F)F)c1	O=C(CF)c1[c]c(C(F)(F)F)ccc1 + [H]	473.6
methoxycarbonyl	COC(=O)CC(=O)c1cccc(C(F)(F)F)c1	COC(=O)CC(=O)c1[c]c(C(F)(F)F)ccc1 + [H]	473.8
tert-butyl	CC(C)(C)CC(=O)c1cccc(C(F)(F)F)c1	CC(C)(C)CC(=O)c1[c]c(C(F)(F)F)ccc1 + [H]	471.0
ethyl	CCCC(=O)c1cccc(C(F)(F)F)c1	CCCC(=O)c1[c]c(C(F)(F)F)ccc1 + [H]	473.2
trifluoromethyl	O=C(CC(F)(F)F)c1cccc(C(F)(F)F)c1	O=C(CC(F)(F)F)c1[c]c(C(F)(F)F)ccc1 + [H]	473.1
dimethylamino	CN(C)CC(=O)c1cccc(C(F)(F)F)c1	CN(C)CC(=O)c1[c]c(C(F)(F)F)ccc1 + [H]	466.7
methylthio	CSCC(=O)c1cccc(C(F)(F)F)c1	CSCC(=O)c1[c]c(C(F)(F)F)ccc1 + [H]	472.4

substituent	molecule	product	bond dissociation enthalpy (kJ/mol)
methylsulfonyl	CS(=O)(=O)c1cc(F)[nH]n1	CS(=O)(=O)C1=N[N]C(F)=C1 + [H]	433.6
methoxycarbonyl	COC(=O)c1cc(F)[nH]n1	COC(=O)C1=N[N]C(F)=C1 + [H]	432.0
acetyl	CC(=O)c1cc(F)[nH]n1	CC(=O)C1=N[N]C(F)=C1 + [H]	432.1
formyl	O=Cc1cc(F)[nH]n1	O=CC1=N[N]C(F)=C1 + [H]	435.5
methylthio	CSc1cc(F)[nH]n1	CSC1=N[N]C(F)=C1 + [H]	388.1
carbamoyl	NC(=O)c1cc(F)[nH]n1	NC(=O)C1=N[N]C(F)=C1 + [H]	427.5
H	Fc1ccn[nH]1	FC1=CC=N[N]1 + [H]	426.1
vinyl	C=Cc1cc(F)[nH]n1	C=CC1=N[N]C(F)=C1 + [H]	402.4

substituent	molecule	product	bond dissociation enthalpy (kJ/mol)
H	CC(=O)CCNC(=O)CN	CC(=O)C[CH]NC(=O)CN + [H]	397.3
fluoro	CC(=O)CCNC(=O)C(N)F	CC(=O)C[CH]NC(=O)C(N)F + [H]	394.4
vinyl	C=CC(N)C(=O)NCCC(C)=O	C=CC(N)C(=O)N[CH]CC(C)=O + [H]	399.1
4-fluorophenyl	CC(=O)CCNC(=O)C(N)c1ccc(F)cc1	CC(=O)C[CH]NC(=O)C(N)c1ccc(F)cc1 + [H]	391.4
propynyl	CC#CC(N)C(=O)NCCC(C)=O	CC#CC(N)C(=O)N[CH]CC(C)=O + [H]	389.4
methyl	CC(=O)CCNC(=O)C(C)N	CC(=O)C[CH]NC(=O)C(C)N + [H]	386.6
2-furyl	CC(=O)CCNC(=O)C(N)c1ccco1	CC(=O)C[CH]NC(=O)C(N)c1ccco1 + [H]	398.9